## Geometry (computed, isolated molecules, Å, at the energy minimum)

### ClC/N=C/C1CCC1, C6H10ClN

Rotational constants (GHz): 4.276, 0.689, 0.667

18
ClC/N=C/C1CCC1
Cl -2.763 -0.031 2.821
C -1.048 -0.530 2.826
N -0.373 0.057 1.701
C 0.028 -0.757 0.810
C 0.710 -0.304 -0.428
C 0.890 1.201 -0.694
C 0.568 0.930 -2.180
C -0.102 -0.394 -1.752
H -0.623 -0.148 3.749
H -1.043 -1.622 2.822
H -0.146 -1.837 0.910
H 1.652 -0.845 -0.544
H 0.098 1.761 -0.202
H 1.851 1.644 -0.446
H 1.473 0.743 -2.756
H -0.046 1.656 -2.706
H 0.039 -1.272 -2.377
H -1.164 -0.252 -1.556

### ClC/N=C\C1CCC1, C6H10ClN

Rotational constants (GHz): 3.156, 1.012, 0.846

18
ClC/N=C\C1CCC1
Cl -1.344 -2.761 0.020
C 0.449 -2.751 -0.119
N 0.915 -1.876 -1.167
C 0.775 -0.618 -1.011
C 0.139 0.141 0.100
C 0.752 1.515 0.468
C -0.680 2.062 0.645
C -1.177 0.896 -0.235
H 0.834 -2.477 0.862
H 0.723 -3.771 -0.356
H 1.158 -0.002 -1.826
H -0.007 -0.470 0.989
H 1.237 1.960 -0.401
H 1.433 1.551 1.315
H -1.021 1.953 1.672
H -0.881 3.076 0.307
H -1.200 1.177 -1.288
H -2.106 0.395 0.024